Calculated positions (Å), molecules relaxed and distorted. Atoms in the order of the SMILES, hydrogens last

CC(C)CC[C@H](Br)Oc1ccccc1

Relaxed:
{"atoms": ["C", "C", "C", "C", "C", "C", "Br", "O", "C", "C", "C", "C", "C", "C", "H", "H", "H", "H", "H", "H", "H", "H", "H", "H", "H", "H", "H", "H", "H", "H", "H"],
 "positions": [[-1.824, -2.494, -0.616], [-0.381, -2.015, -0.722], [0.571, -3.204, -0.759], [-0.153, -1.136, -1.952], [-1.06, 0.09, -2.06], [-1.006, 0.95, -0.822], [-2.217, 2.504, -1.075], [0.295, 1.361, -0.619], [0.673, 1.802, 0.627], [-0.203, 2.033, 1.68], [0.312, 2.463, 2.902], [1.673, 2.665, 3.071], [2.537, 2.436, 2.003], [2.042, 2.006, 0.782], [-2.11, -3.038, -1.519], [-2.528, -1.672, -0.487], [-1.946, -3.169, 0.231], [-0.142, -1.428, 0.171], [1.608, -2.876, -0.839], [0.476, -3.812, 0.14], [0.352, -3.839, -1.619], [0.887, -0.808, -1.963], [-0.302, -1.746, -2.848], [-0.761, 0.7, -2.913], [-2.097, -0.201, -2.22], [-1.412, 0.455, 0.057], [-1.269, 1.915, 1.562], [-0.369, 2.646, 3.721], [2.06, 2.999, 4.024], [3.6, 2.592, 2.121], [2.694, 1.822, -0.059]]}

0.544 eV higher:
{"atoms": ["C", "C", "C", "C", "C", "C", "Br", "O", "C", "C", "C", "C", "C", "C", "H", "H", "H", "H", "H", "H", "H", "H", "H", "H", "H", "H", "H", "H", "H", "H", "H"],
 "positions": [[-1.849, -2.49, -0.599], [-0.376, -2.046, -0.721], [0.576, -3.225, -0.78], [-0.183, -1.149, -1.983], [-1.077, 0.063, -2.073], [-1.003, 0.947, -0.801], [-2.224, 2.526, -1.066], [0.246, 1.377, -0.604], [0.68, 1.768, 0.611], [-0.193, 2.056, 1.704], [0.302, 2.465, 2.875], [1.678, 2.667, 3.109], [2.558, 2.413, 1.996], [2.03, 2.005, 0.822], [-2.118, -3.038, -1.561], [-2.522, -1.612, -0.503], [-1.967, -3.187, 0.228], [-0.132, -1.414, 0.179], [1.625, -2.857, -0.844], [0.489, -3.833, 0.111], [0.379, -3.818, -1.631], [0.885, -0.801, -1.991], [-0.282, -1.766, -2.861], [-0.811, 0.682, -2.947], [-2.09, -0.221, -2.225], [-1.422, 0.474, 0.061], [-1.264, 1.933, 1.571], [-0.377, 2.653, 3.721], [2.052, 2.998, 4.039], [3.625, 2.591, 2.106], [2.703, 1.834, -0.024]]}

CC(=O)O[C@H](C)B(O)O

0.464 eV higher:
{"atoms": ["C", "C", "O", "O", "C", "C", "B", "O", "O", "H", "H", "H", "H", "H", "H", "H", "H", "H"],
 "positions": [[-2.612, -0.007, 1.232], [-1.266, 0.424, 0.735], [-0.647, 1.235, 1.179], [-0.877, -0.281, -0.329], [0.416, 0.121, -0.858], [0.811, -0.956, -1.849], [1.482, 0.292, 0.313], [2.389, 1.31, 0.362], [1.61, -0.741, 1.19], [-2.631, -1.086, 1.359], [-3.368, 0.255, 0.493], [-2.827, 0.493, 2.169], [0.261, 1.069, -1.38], [1.752, -0.691, -2.33], [0.944, -1.908, -1.336], [0.051, -1.075, -2.619], [2.173, 2.039, -0.219], [2.283, -0.562, 1.85]]}

Relaxed:
{"atoms": ["C", "C", "O", "O", "C", "C", "B", "O", "O", "H", "H", "H", "H", "H", "H", "H", "H", "H"],
 "positions": [[-2.612, -0.007, 1.232], [-1.266, 0.424, 0.735], [-0.593, 1.306, 1.217], [-0.877, -0.281, -0.329], [0.416, 0.121, -0.858], [0.811, -0.956, -1.849], [1.482, 0.292, 0.313], [2.389, 1.31, 0.362], [1.61, -0.741, 1.19], [-2.631, -1.086, 1.359], [-3.368, 0.255, 0.493], [-2.827, 0.493, 2.169], [0.261, 1.069, -1.38], [1.752, -0.691, -2.33], [0.944, -1.908, -1.336], [0.051, -1.075, -2.619], [2.173, 2.039, -0.219], [2.283, -0.562, 1.85]]}

NC(=O)[C@H](CC=O)CC(F)F

0.273 eV higher:
{"atoms": ["N", "C", "O", "C", "C", "C", "O", "C", "C", "F", "F", "H", "H", "H", "H", "H", "H", "H", "H", "H"],
 "positions": [[0.509, 1.816, 1.323], [-0.292, 0.761, 1.058], [-1.269, 0.478, 1.732], [0.107, -0.072, -0.159], [-0.481, 0.549, -1.427], [0.259, 1.741, -1.961], [1.269, 2.2, -1.48], [-0.395, -1.502, -0.002], [0.197, -2.204, 1.189], [-0.189, -3.394, 1.205], [1.558, -2.234, 1.08], [0.228, 2.445, 2.054], [1.2, 2.102, 0.651], [1.194, -0.073, -0.248], [-1.528, 0.832, -1.281], [-0.491, -0.188, -2.238], [-0.174, 2.193, -2.87], [-0.134, -2.086, -0.885], [-1.478, -1.507, 0.116], [-0.054, -1.751, 2.144]]}

Relaxed:
{"atoms": ["N", "C", "O", "C", "C", "C", "O", "C", "C", "F", "F", "H", "H", "H", "H", "H", "H", "H", "H", "H"],
 "positions": [[0.509, 1.816, 1.323], [-0.292, 0.761, 1.058], [-1.269, 0.478, 1.732], [0.107, -0.072, -0.159], [-0.481, 0.549, -1.427], [0.259, 1.741, -1.961], [1.269, 2.2, -1.48], [-0.395, -1.502, -0.002], [0.197, -2.204, 1.189], [-0.223, -3.498, 1.206], [1.558, -2.234, 1.08], [0.228, 2.445, 2.054], [1.2, 2.102, 0.651], [1.194, -0.073, -0.248], [-1.528, 0.832, -1.281], [-0.491, -0.188, -2.238], [-0.174, 2.193, -2.87], [-0.134, -2.086, -0.885], [-1.478, -1.507, 0.116], [-0.054, -1.751, 2.144]]}

O=C1CC[C@H]([C@H]2CO2)N1

Relaxed:
{"atoms": ["O", "C", "C", "C", "C", "C", "C", "O", "N", "H", "H", "H", "H", "H", "H", "H", "H", "H"],
 "positions": [[1.563, 2.291, 1.964], [0.956, 1.644, 1.141], [0.061, 2.175, 0.031], [-0.666, 0.937, -0.491], [0.279, -0.225, -0.147], [-0.442, -1.503, 0.147], [-0.581, -2.54, -0.872], [0.371, -2.678, 0.186], [0.963, 0.282, 1.025], [0.71, 2.617, -0.726], [-0.592, 2.955, 0.409], [-1.603, 0.8, 0.051], [-0.891, 0.972, -1.554], [0.986, -0.413, -0.963], [-1.179, -1.447, 0.941], [-1.417, -3.224, -0.826], [-0.15, -2.377, -1.853], [1.633, -0.265, 1.539]]}

6.067 eV higher:
{"atoms": ["O", "C", "C", "C", "C", "C", "C", "O", "N", "H", "H", "H", "H", "H", "H", "H", "H", "H"],
 "positions": [[1.522, 2.34, 1.77], [1.008, 1.638, 1.041], [0.151, 2.218, 0.03], [-0.54, 0.864, -0.245], [0.374, -0.235, -0.13], [-0.336, -1.602, 0.278], [-0.447, -2.432, -0.693], [0.665, -2.5, 0.28], [1.068, 0.23, 0.933], [0.844, 2.682, -0.871], [-0.674, 3.08, 0.405], [-1.544, 0.705, 0.073], [-0.781, 0.985, -1.513], [1.02, -0.445, -0.83], [-1.28, -1.466, 0.795], [-1.208, -3.294, -0.826], [-0.195, -2.217, -2.04], [1.762, -0.108, 1.506]]}

C#CC/C(Cc1ccc(Cl)cc1)=N/C

Relaxed:
{"atoms": ["C", "C", "C", "C", "C", "C", "C", "C", "C", "Cl", "C", "C", "N", "C", "H", "H", "H", "H", "H", "H", "H", "H", "H", "H", "H", "H"],
 "positions": [[0.621, 0.711, -3.627], [0.799, 1.098, -2.5], [1.02, 1.541, -1.123], [1.547, 0.442, -0.218], [0.756, -0.848, -0.242], [-0.664, -0.63, 0.218], [-1.731, -0.717, -0.673], [-3.039, -0.502, -0.25], [-3.274, -0.193, 1.081], [-4.899, 0.071, 1.621], [-2.228, -0.09, 1.99], [-0.929, -0.306, 1.549], [2.573, 0.727, 0.476], [3.148, -0.215, 1.415], [0.468, 0.387, -4.627], [1.732, 2.362, -1.097], [0.071, 1.903, -0.718], [0.748, -1.213, -1.269], [1.233, -1.609, 0.37], [-1.539, -0.95, -1.713], [-3.865, -0.573, -0.941], [-2.433, 0.155, 3.021], [-0.111, -0.22, 2.253], [2.515, -1.064, 1.679], [3.398, 0.327, 2.325], [4.082, -0.592, 0.999]]}

0.590 eV higher:
{"atoms": ["C", "C", "C", "C", "C", "C", "C", "C", "C", "Cl", "C", "C", "N", "C", "H", "H", "H", "H", "H", "H", "H", "H", "H", "H", "H", "H"],
 "positions": [[0.582, 0.712, -3.638], [0.82, 1.056, -2.484], [1.041, 1.542, -1.093], [1.543, 0.418, -0.217], [0.723, -0.851, -0.235], [-0.661, -0.606, 0.221], [-1.747, -0.745, -0.605], [-3.027, -0.489, -0.23], [-3.267, -0.196, 1.1], [-4.913, 0.046, 1.625], [-2.27, -0.108, 1.969], [-0.913, -0.312, 1.529], [2.58, 0.728, 0.462], [3.122, -0.238, 1.446], [0.477, 0.427, -4.662], [1.703, 2.393, -1.082], [0.079, 1.933, -0.74], [0.734, -1.215, -1.278], [1.246, -1.576, 0.364], [-1.532, -0.976, -1.723], [-3.881, -0.579, -0.93], [-2.42, 0.155, 3.029], [-0.159, -0.2, 2.244], [2.531, -1.057, 1.682], [3.424, 0.318, 2.362], [4.054, -0.592, 1.044]]}

N#CC[C@H]1CC[C@H](Cc2ccccc2)C1=O

Relaxed:
{"atoms": ["N", "C", "C", "C", "C", "C", "C", "C", "C", "C", "C", "C", "C", "C", "C", "O", "H", "H", "H", "H", "H", "H", "H", "H", "H", "H", "H", "H", "H", "H", "H"],
 "positions": [[2.852, 2.862, -3.077], [2.108, 3.016, -2.206], [1.138, 3.158, -1.118], [0.368, 1.86, -0.891], [-0.33, 1.226, -2.093], [-0.473, -0.246, -1.685], [0.857, -0.572, -1.003], [0.897, -1.758, -0.037], [-0.135, -1.675, 1.056], [0.114, -0.942, 2.219], [-0.853, -0.839, 3.214], [-2.083, -1.471, 3.064], [-2.339, -2.209, 1.913], [-1.371, -2.308, 0.92], [1.265, 0.745, -0.361], [2.162, 0.904, 0.431], [0.461, 3.974, -1.365], [1.677, 3.421, -0.209], [-0.369, 2.039, -0.099], [0.311, 1.308, -2.974], [-1.283, 1.697, -2.324], [-1.291, -0.354, -0.971], [-0.679, -0.898, -2.532], [1.614, -0.738, -1.78], [1.895, -1.798, 0.4], [0.751, -2.677, -0.605], [1.072, -0.457, 2.344], [-0.642, -0.275, 4.11], [-2.832, -1.396, 3.838], [-3.289, -2.713, 1.792], [-1.573, -2.891, 0.03]]}

0.508 eV higher:
{"atoms": ["N", "C", "C", "C", "C", "C", "C", "C", "C", "C", "C", "C", "C", "C", "C", "O", "H", "H", "H", "H", "H", "H", "H", "H", "H", "H", "H", "H", "H", "H", "H"],
 "positions": [[2.852, 2.862, -3.077], [2.108, 3.016, -2.206], [1.138, 3.158, -1.118], [0.368, 1.86, -0.891], [-0.33, 1.226, -2.093], [-0.473, -0.246, -1.685], [0.857, -0.572, -1.003], [0.897, -1.758, -0.037], [-0.135, -1.675, 1.056], [0.114, -0.942, 2.219], [-0.853, -0.839, 3.214], [-2.083, -1.471, 3.064], [-2.339, -2.209, 1.913], [-1.371, -2.308, 0.92], [1.336, 0.758, -0.298], [2.162, 0.904, 0.431], [0.461, 3.974, -1.365], [1.677, 3.421, -0.209], [-0.369, 2.039, -0.099], [0.311, 1.308, -2.974], [-1.283, 1.697, -2.324], [-1.291, -0.354, -0.971], [-0.679, -0.898, -2.532], [1.614, -0.738, -1.78], [1.895, -1.798, 0.4], [0.751, -2.677, -0.605], [1.072, -0.457, 2.344], [-0.642, -0.275, 4.11], [-2.832, -1.396, 3.838], [-3.289, -2.713, 1.792], [-1.573, -2.891, 0.03]]}

CO/C=C/[C@H](O)F

0.354 eV higher:
{"atoms": ["C", "O", "C", "C", "C", "O", "F", "H", "H", "H", "H", "H", "H", "H"],
 "positions": [[0.133, -0.939, 2.149], [-0.346, 0.388, 1.897], [-0.383, 0.708, 0.556], [-0.151, -0.064, -0.482], [-0.277, 0.441, -1.893], [0.914, 0.347, -2.618], [-0.706, 1.761, -1.811], [0.117, -1.0, 3.193], [-0.515, -1.732, 1.727], [1.167, -1.094, 1.717], [-0.781, 1.702, 0.4], [0.218, -1.178, -0.39], [-1.016, -0.031, -2.462], [1.597, 0.621, -1.988]]}

Relaxed:
{"atoms": ["C", "O", "C", "C", "C", "O", "F", "H", "H", "H", "H", "H", "H", "H"],
 "positions": [[0.131, -0.926, 2.148], [-0.329, 0.383, 1.869], [-0.424, 0.71, 0.567], [-0.136, -0.064, -0.484], [-0.265, 0.428, -1.889], [0.918, 0.325, -2.598], [-0.684, 1.75, -1.88], [0.151, -1.019, 3.229], [-0.543, -1.672, 1.725], [1.135, -1.076, 1.747], [-0.779, 1.722, 0.442], [0.206, -1.083, -0.38], [-1.006, -0.124, -2.463], [1.626, 0.645, -2.032]]}